## Calculated enthalpies of isomers (isolated molecules, 298.15 K)

### C11H16BNO2 (±3 kJ/mol)

isomer,ΔH relative to the lowest isomer listed (kJ/mol)
OB(O)c1cnccc1CCCC1CC1,102.2
CN(/C=C/Cc1ccccc1)CB(O)O,96.2
OB(O)c1cccc(NC2CCCC2)c1,8.8
Nc1ccc([C@@H]2CC[C@H](B(O)O)C2)cc1,0.0

### C11H22N2O2 (±1 kJ/mol)

isomer,ΔH relative to the lowest isomer listed (kJ/mol)
CO[C@@H]1[C@@H](C)CC[C@@H]2O[C@H](C)N[C@@H]2N1C,20.3
CO[C@@H]1[C@@H](C)CC[C@@H]2O[C@H](C)N[C@H]2N1C,9.1
CO[C@@H]1[C@@H](C)CC[C@@H]2O[C@@H](C)N[C@H]2N1C,6.5
CO[C@@H]1[C@@H](C)CC[C@@H]2O[C@@H](C)N[C@@H]2N1C,0.0

### C14H21NO (±1.1 kJ/mol)

isomer,ΔH relative to the lowest isomer listed (kJ/mol)
CO/C(CC(C)C)=N\Cc1ccc(C)cc1,20.2
CO/C(CC(C)C)=N/Cc1ccc(C)cc1,0.0

### C11H16ClN2O2P (±1.1 kJ/mol)

isomer,ΔH relative to the lowest isomer listed (kJ/mol)
COC(=O)[C@@H](c1ccc(Cl)c(N)c1)[P@@](C)CN,3.2
COC(=O)[C@@H](c1ccc(Cl)c(N)c1)[P@](C)CN,0.0

### C11H21N (±0.9 kJ/mol)

isomer,ΔH relative to the lowest isomer listed (kJ/mol)
C1CC[C@@H]2CCCC[C@@H]2CNC1,17.5
C1CC[C@@H]2CCCC[C@H]2CNC1,0.0

### C17H30N2O2 (±1.3 kJ/mol)

isomer,ΔH relative to the lowest isomer listed (kJ/mol)
CC(=O)N[C@@H]1C[C@@]23CCCC[C@@H]2CC[C@H]3CN[C@@H](O)[C@H]1C,10.9
CC(=O)N[C@@H]1C[C@@]23CCCC[C@@H]2CC[C@H]3CN[C@@H](O)[C@@H]1C,9.2
CC(=O)N[C@@H]1C[C@@]23CCCC[C@@H]2CC[C@H]3CN[C@H](O)[C@H]1C,8.0
CC(=O)N[C@@H]1C[C@@]23CCCC[C@@H]2CC[C@@H]3CN[C@H](O)[C@@H]1C,0.0